**Bonds broken and formed, calculated (isolated molecules, 298.15 K, bond dissociation enthalpies in kJ/mol, from a machine-learned potential, ±2 kJ/mol)**

C=CC1CCN(C)CC1 + Cl (hydrogen chloride) → C=CC1CCN(C)CC1Cl + [H][H] (hydrogen): ΔH 54.2 kJ/mol
  broken: C-H in C=CC1CCN(C)CC1 421.4, Cl-H in Cl (hydrogen chloride) 431.1
  formed: C-Cl in C=CC1CCN(C)CC1Cl 362.9, H-H in [H][H] (hydrogen) 435.4